Bonds broken and formed, calculated (isolated molecules, 298.15 K, bond dissociation enthalpies in kJ/mol, from a machine-learned potential, ±2 kJ/mol)

CC(=O)OC(C)CCC(C)(C)C + Cl → CC(=O)Cl + CC(O)CCC(C)(C)C: ΔH 58.8 kJ/mol
  broken: C-O in CC(=O)OC(C)CCC(C)(C)C 423.4, Cl-H in Cl 431.1
  formed: C-Cl in CC(=O)Cl 352.4, O-H in CC(O)CCC(C)(C)C 443.3